A relaxed molecule: computed positions (Å); atoms in the order of the SMILES, hydrogens last

atom x y z
C1 0.978 1.929 -1.186
Si2 0.076 0.292 -1.230
C3 -0.863 0.098 -2.827
C4 1.283 -1.120 -1.043
C5 -1.248 0.251 0.119
C6 -1.814 -1.147 0.407
O7 -2.362 -2.002 -0.239
N8 -1.443 -1.077 1.726
C9 -0.973 0.303 1.655
C10 0.426 0.515 2.149
C11 1.377 -0.582 2.303
O12 0.692 -0.042 3.440
H13 0.281 2.765 -1.256
H14 1.670 2.004 -2.025
H15 1.557 2.048 -0.271
H16 -1.457 -0.817 -2.801
H17 -0.184 0.044 -3.679
H18 -1.543 0.935 -2.993
H19 0.759 -2.059 -0.861
H20 1.857 -1.235 -1.964
H21 1.991 -0.958 -0.232
H22 -2.048 0.932 -0.178
H23 -1.702 -1.645 2.515
H24 -1.636 1.002 2.168
H25 0.814 1.519 2.014
H26 2.438 -0.370 2.271
H27 1.073 -1.583 2.025

Bonds of each atom but hydrogen, with their lengths:
C1: Si2 1.870, H13 1.091, H14 1.090, H15 1.089
Si2: C1 1.870, C3 1.863, C4 1.867, C5 1.891
C3: Si2 1.863, H16 1.091, H17 1.091, H18 1.091
C4: Si2 1.867, H19 1.091, H20 1.091, H21 1.089
C5: Si2 1.891, C6 1.535, C9 1.561, H22 1.092
C6: C5 1.535, O7 1.204, N8 1.372
O7: C6 1.204
N8: C6 1.372, C9 1.460, H23 1.006
C9: C5 1.561, N8 1.460, C10 1.499, H24 1.091
C10: C9 1.499, C11 1.460, O12 1.431, H25 1.085
C11: C10 1.460, O12 1.433, H26 1.082, H27 1.082
O12: C10 1.431, C11 1.433

Double bond: C6=O7

SMILES: C[Si](C)(C)[C@H]1C(=O)N[C@H]1[C@@H]1CO1